Calculated geometry and vibrations of CC[C@@H]1N[C@@H]2CCCS[C@H]2[C@H]1NC(=O)[C@]1(/C=N/O)NSC[C@@H]1NC, C15H27N5O2S2 (gas phase, Å, at the energy minimum)

51
C15H27N5O2S2
H -1.191 -0.341 -0.478
H 1.657 -0.255 0.836
H -0.544 3.714 2.229
N -0.629 -0.829 0.204
C 2.965 -0.579 -2.395
H 0.365 -0.658 -2.698
H 3.283 -0.937 -3.381
C -0.382 -0.230 1.504
H -3.535 -0.184 -3.105
H 3.850 -0.478 -1.770
C 1.734 -0.254 2.973
O 0.585 -2.683 0.654
C -0.071 -2.005 -0.121
H -2.215 4.840 0.756
C 1.018 0.241 4.221
C -3.038 2.922 1.216
H 1.881 2.010 1.024
H -2.332 -3.081 -2.042
H 1.552 -0.067 5.118
S 0.408 -4.165 -3.339
H -1.954 3.630 -0.493
H 0.853 -4.044 -1.079
H 0.275 -2.094 -4.549
N 1.085 1.677 1.551
S -2.795 1.145 0.943
H -1.172 1.364 2.678
H 0.166 4.174 0.688
H -4.016 3.149 0.795
H 2.767 0.102 2.985
H -0.202 1.856 -0.149
C -1.957 3.792 0.587
H 2.528 0.411 -2.525
C 0.776 -1.641 -2.465
C 0.927 -2.462 -3.760
N 2.003 -1.433 -1.720
H 1.957 -2.443 -4.108
N 0.067 -3.842 -1.688
H 2.425 -2.317 -1.468
H 0.007 -0.164 4.293
C -1.653 -2.233 -2.088
C -0.176 2.065 0.932
H 1.773 -1.345 2.961
H -3.089 3.097 2.293
H 0.951 1.328 4.219
C -0.565 3.512 1.154
N -2.026 -1.088 -2.499
C -0.247 -2.427 -1.590
H -0.669 -0.947 2.272
O -3.377 -1.097 -2.855
C -1.126 1.095 1.620
C 1.103 0.198 1.662

Vibrational wavenumbers, cm⁻¹: 17, 30, 38, 49, 53, 59, 73, 88, 105, 112, 127, 143, 152, 166, 170, 182, 216, 238, 242, 265, 273, 284, 313, 317, 327, 334, 358, 369, 388, 398, 409, 427, 439, 455, 476, 506, 546, 569, 580, 614, 665, 673, 685, 691, 740, 757, 782, 782, 808, 831, 844, 861, 868, 885, 887, 894, 909, 932, 944, 951, 964, 989, 996, 999, 1017, 1026, 1057, 1073, 1087, 1090, 1098, 1105, 1122, 1133, 1142, 1147, 1152, 1168, 1170, 1180, 1191, 1221, 1227, 1231, 1252, 1262, 1268, 1279, 1296, 1299, 1305, 1307, 1318, 1333, 1342, 1354, 1358, 1379, 1380, 1383, 1393, 1407, 1411, 1425, 1440, 1442, 1461, 1470, 1484, 1484, 1490, 1498, 1502, 1505, 1508, 1518, 1530, 1559, 1690, 1732, 2932, 2984, 3028, 3029, 3032, 3036, 3040, 3046, 3052, 3069, 3072, 3074, 3078, 3080, 3083, 3090, 3106, 3109, 3121, 3123, 3129, 3144, 3499, 3520, 3541, 3569, 3838
Zero-point energy: 11.801 eV
Entropy at 298.15 K (vibrations below 60 cm^-1 counted as 60): 704.8 J/(mol K)
Rotational constants (GHz): 0.309, 0.145, 0.122